Computed isomers (gas phase, 298.15 K):

**C16H16O2 (±0.012 eV)**

isomer: enthalpy above the lowest of these (eV)
COc1ccc(/C=C/c2cccc(OC)c2)cc1: 0.000
COc1ccc(/C=C\c2cccc(OC)c2)cc1: 0.100

**C10H12FNO2 (±0.03 eV)**

CN(CF)C(=O)COc1ccccc1: 0.000
CN(COc1ccccc1)C(=O)CF: 0.079

**C11H15NS (±0.02 eV)**

CN(C)c1cccc(/C=C/CS)c1: 0.000
C=C[C@@H](N/C=C/CC)c1cccs1: 0.642